Calculated conformers (gas phase, atoms numbered as in the SMILES, hydrogens last, machine-learned potential, ±0.004 eV)

C#C[C@](C)(NN)[P@](C)[C@]1(C)C[C@](N)(SC)[C@@H](F)[C@H](CC)N1

| conformer | shape | relative energy (eV) |
| --- | --- | --- |
| 1 | C2-C3-N5-N6 -179°; C3-N5-N6-H27 34°; C2-C3-P7-C8 36°; C3-P7-C9-C10 164°; C11-C12-N13-H37 -177°; P7 on C9 equatorial; C10 on C9 axial; N13 on C12 axial; S14 on C12 equatorial; F17 on C16 equatorial; C19 on C18 equatorial | 0.000 |
| 2 | C2-C3-N5-N6 57°; C3-N5-N6-H27 35°; C2-C3-P7-C8 41°; C3-P7-C9-C10 -75°; C11-C12-N13-H37 -59°; P7 on C9 equatorial; C10 on C9 axial; N13 on C12 axial; S14 on C12 equatorial; F17 on C16 equatorial; C19 on C18 equatorial | 0.036 |
| 3 | C2-C3-N5-N6 63°; C3-N5-N6-H27 -63°; C2-C3-P7-C8 37°; C3-P7-C9-C10 164°; C11-C12-N13-H37 -60°; P7 on C9 equatorial; C10 on C9 axial; N13 on C12 axial; S14 on C12 equatorial; F17 on C16 equatorial; C19 on C18 equatorial | 0.036 |
| 4 | C2-C3-N5-N6 176°; C3-N5-N6-H27 84°; C2-C3-P7-C8 37°; C3-P7-C9-C10 -75°; C11-C12-N13-H37 176°; P7 on C9 equatorial; C10 on C9 axial; N13 on C12 axial; S14 on C12 equatorial; F17 on C16 equatorial; C19 on C18 equatorial | 0.041 |
| 5 | C2-C3-N5-N6 55°; C3-N5-N6-H27 158°; C2-C3-P7-C8 161°; C3-P7-C9-C10 48°; C11-C12-N13-H37 -57°; P7 on C9 equatorial; C10 on C9 axial; N13 on C12 axial; S14 on C12 equatorial; F17 on C16 equatorial; C19 on C18 equatorial | 0.068 |

CN(CBr)C(=O)CN

| conformer | shape | relative energy (eV) |
| --- | --- | --- |
| 1 | C1-N2-C3-Br4 -76°; C1-N2-C5-O6 -10°; N2-C5-C7-N8 178°; C5-C7-N8-H16 59° | 0.000 |
| 2 | C1-N2-C3-Br4 -70°; C1-N2-C5-O6 168°; N2-C5-C7-N8 -178°; C5-C7-N8-H16 58° | 0.023 |
| 3 | C1-N2-C3-Br4 78°; C1-N2-C5-O6 8°; N2-C5-C7-N8 -63°; C5-C7-N8-H16 -64° | 0.037 |
| 4 | C1-N2-C3-Br4 -72°; C1-N2-C5-O6 -6°; N2-C5-C7-N8 -89°; C5-C7-N8-H16 59° | 0.094 |

CC(=O)Nc1ccccc1/C=N/[C@H]1CC[C@H](C#N)[C@H](Cl)NC1

| conformer | shape | relative energy (eV) |
| --- | --- | --- |
| 1 | C1-C2-N4-C5 -177°; C2-N4-C5-C6 -2°; C9-C10-C11-N12 -179°; C11-N12-C13-C14 111°; hydrogen bond N4-H···N12 1.86 Å | 0.000 |
| 2 | C1-C2-N4-C5 178°; C2-N4-C5-C6 0°; C9-C10-C11-N12 180°; C11-N12-C13-C14 -3°; hydrogen bond N4-H···N12 1.86 Å | 0.088 |
| 3 | C1-C2-N4-C5 177°; C2-N4-C5-C6 2°; C9-C10-C11-N12 179°; C11-N12-C13-C14 -15°; hydrogen bond N4-H···N12 1.86 Å | 0.108 |
| 4 | C1-C2-N4-C5 178°; C2-N4-C5-C6 0°; C9-C10-C11-N12 180°; C11-N12-C13-C14 114°; hydrogen bond N4-H···N12 1.86 Å | 0.111 |
| 5 | C1-C2-N4-C5 -178°; C2-N4-C5-C6 -1°; C9-C10-C11-N12 179°; C11-N12-C13-C14 -63°; hydrogen bond N4-H···N12 1.86 Å | 0.139 |